Computed deprotonation enthalpies (isolated molecules, 298.15 K, from a machine-learned potential, ±0.5 kcal/mol)

**N#Cc1ccc(CC(C#N)C(=O)O)cc1**

ion formed: atom; deprotonation enthalpy (kcal/mol)
N#Cc1ccc(CC(C#N)C(=O)[O-])cc1: O; 320.8
N#Cc1ccc(C[C-](C#N)C(=O)O)cc1: C; 326.5

**COC(=O)CC(O)CC=O**

COC(=O)CC(O)[CH-]C=O: C; 351.5
COC(=O)[CH-]C(O)CC=O: C; 357.7
COC(=O)CC([O-])CC=O: O; 361.2

**OCCC1CN1C1CO1**

[O-]CCC1CN1C1CO1: O; 373.9

**COC1CCC(N)C(C(C)C)C1**

COC1CCC([NH-])C(C(C)C)C1: N; 389.0

**N=C(O)Cc1ccc(Cl)cc1**

N=C([O-])Cc1ccc(Cl)cc1: O; 343.2

**N#Cc1cccc(C=CCCO)c1**

N#Cc1cccc(C=CCC[O-])c1: O; 361.1

**C[Si](C)(C)CC(N)(C#N)C(N)=O**

C[Si](C)(C)CC(N)(C#N)C([NH-])=O: N; 341.4
C[Si](C)(C)CC([NH-])(C#N)C(N)=O: N; 359.5

**O=CC=NO**

O=CC=N[O-]: O; 339.1

**Oc1cc(Br)n[nH]1**

[O-]c1cc(Br)n[nH]1: O; 330.6
Oc1cc(Br)n[n-]1: N; 338.0